Computed bond strengths (isolated molecules, 298.15 K, from a machine-learned potential, ±0.02 eV)

**NCC#CCBr**

bond: radicals formed; bond dissociation enthalpy (eV)
C-C: [C]#CCN + [CH2]Br; 5.265
C-C: [CH2]N + [C]#CCBr; 5.108
N-H: [NH]CC#CCBr + hydrogen atom, [H]; 4.401
C-H: NCC#C[CH]Br + hydrogen atom, [H]; 3.814
C-H: N[CH]C#CCBr + hydrogen atom, [H]; 3.477
C-N: amino radical, [NH2] + [CH2]C#CCBr; 3.176
C-Br: [CH2]C#CCN + bromine atom, [Br]; 2.469

**[N-]=[N+]=CC(=O)CCCO**

O-H: [N-]=[N+]=CC(=O)CCC[O] + hydrogen atom, [H]; 4.676
C-H: [N-]=[N+]=[C]C(=O)CCCO + hydrogen atom, [H]; 4.542
C-H: [N-]=[N+]=CC(=O)C[CH]CO + hydrogen atom, [H]; 4.262
C-O: [CH2]CCC(=O)C=[N+]=[N-] + hydroxyl radical, [OH]; 4.163
C-H: [N-]=[N+]=CC(=O)CC[CH]O + hydrogen atom, [H]; 3.985
C-H: [N-]=[N+]=CC(=O)[CH]CCO + hydrogen atom, [H]; 3.969
C-C: [CH]=[N+]=[N-] + O=[C]CCCO; 3.876
C-C: [CH2]CC(=O)C=[N+]=[N-] + [CH2]O; 3.799
C-C: [CH2]C(=O)C=[N+]=[N-] + [CH2]CO; 3.725
C-C: [N-]=[N+]=C[C]=O + [CH2]CCO; 3.688

**C1=C(Oc2ccccc2)CC1**

C-H: [c]1ccccc1OC1=CCC1 + hydrogen atom, [H]; 4.978
C-H: [C]1=C(Oc2ccccc2)CC1 + hydrogen atom, [H]; 4.918
C-H: [c]1ccc(OC2=CCC2)cc1 + hydrogen atom, [H]; 4.915
C-H: [c]1cccc(OC2=CCC2)c1 + hydrogen atom, [H]; 4.883
C-H: [CH]1C=C(Oc2ccccc2)C1 + hydrogen atom, [H]; 4.034
C-H: [CH]1CC=C1Oc1ccccc1 + hydrogen atom, [H]; 4.002
C-O: [C]1=CCC1 + phenoxy radical, [O]c1ccccc1; 3.624
C-O: [O]C1=CCC1 + phenyl radical, [c]1ccccc1; 3.139